**Computed bonds broken and formed (gas phase, 298.15 K, bond dissociation enthalpies in kJ/mol, ±2 kJ/mol)**

C#Cc1cccc(N)c1 + hydrogen fluoride (F) → C#Cc1cccc(F)c1 + ammonia (N); broken C-N in C#Cc1cccc(N)c1 436.7, F-H in hydrogen fluoride (F) 570.3; formed C-F in C#Cc1cccc(F)c1 528.4, N-H in ammonia (N) 448.6; ΔH 1007.0 - 977.0 = 30.0 kJ/mol

NCS(=O)(=O)NCCc1ccccc1 + hydrogen chloride (Cl) → ClCCc1ccccc1 + NCS(N)(=O)=O; broken C-N in NCS(=O)(=O)NCCc1ccccc1 381.2, Cl-H in hydrogen chloride (Cl) 431.1; formed C-Cl in ClCCc1ccccc1 357.8, N-H in NCS(N)(=O)=O 444.8; ΔH 812.3 - 802.6 = 9.7 kJ/mol